**Reaction enthalpies from bond strengths, computed (gas phase, 298.15 K, bond dissociation enthalpies in kJ/mol, ±2 kJ/mol)**

BrC1CCCC(Cc2ccccc2)O1 + Cl → Clc1ccccc1 + CC1CCCC(Br)O1: ΔH 32 kJ/mol
  broken: C-C in BrC1CCCC(Cc2ccccc2)O1 437, Cl-H in Cl 431
  formed: C-Cl in Clc1ccccc1 405, C-H in CC1CCCC(Br)O1 431

C#CC1CCCC(C(=O)O)O1 + C → CO + C#CC1CCCC(C=O)O1: ΔH 133 kJ/mol
  broken: O-C in C#CC1CCCC(C(=O)O)O1 457, C-H in C 438
  formed: O-C in CO 384, C-H in C#CC1CCCC(C=O)O1 378